Conformers, calculated (isolated molecules, atoms numbered as in the SMILES, hydrogens last, from a machine-learned potential, ±0.1 kcal/mol)

CO/C(CNC(C)=O)=N/CCl

conformer	shape	energy above the lowest (kcal/mol)
1	C1-O2-C3-C4 178°; O2-C3-C4-N5 -64°; C3-C4-N5-C6 -82°; C4-N5-C6-C7 173°; C3-N9-C10-Cl11 77°	0.00
2	C1-O2-C3-C4 179°; O2-C3-C4-N5 118°; C3-C4-N5-C6 113°; C4-N5-C6-C7 -177°; C3-N9-C10-Cl11 100°	0.45
3	C1-O2-C3-C4 -179°; O2-C3-C4-N5 0°; C3-C4-N5-C6 -168°; C4-N5-C6-C7 179°; C3-N9-C10-Cl11 81°	2.04

CO/C(CNC(C)=O)=N\CCl

conformer	shape	energy above the lowest (kcal/mol)
1	C1-O2-C3-C4 -2°; O2-C3-C4-N5 179°; C3-C4-N5-C6 -180°; C4-N5-C6-C7 178°; C3-N9-C10-Cl11 -79°	0.00
2	C1-O2-C3-C4 0°; O2-C3-C4-N5 -179°; C3-C4-N5-C6 -179°; C4-N5-C6-C7 178°; C3-N9-C10-Cl11 -179°	0.32
3	C1-O2-C3-C4 21°; O2-C3-C4-N5 -140°; C3-C4-N5-C6 73°; C4-N5-C6-C7 -170°; C3-N9-C10-Cl11 -82°	1.98
4	C1-O2-C3-C4 -23°; O2-C3-C4-N5 139°; C3-C4-N5-C6 -70°; C4-N5-C6-C7 167°; C3-N9-C10-Cl11 -159°	2.09

C[P@](CCS(N)(=O)=O)c1ccco1

conformer	shape	energy above the lowest (kcal/mol)
1	C1-P2-C3-C4 -170°; P2-C3-C4-S5 -177°; C3-C4-S5-N6 -64°; C4-S5-N6-H21 120°; C1-P2-C9-C10 -132°	0.00
2	C1-P2-C3-C4 -169°; P2-C3-C4-S5 -179°; C3-C4-S5-N6 64°; C4-S5-N6-H21 -121°; C1-P2-C9-C10 -131°	0.11
3	C1-P2-C3-C4 -170°; P2-C3-C4-S5 -179°; C3-C4-S5-N6 -180°; C4-S5-N6-H21 -118°; C1-P2-C9-C10 -132°	0.13
4	C1-P2-C3-C4 75°; P2-C3-C4-S5 178°; C3-C4-S5-N6 -63°; C4-S5-N6-H21 119°; C1-P2-C9-C10 -132°	0.97